A relaxed molecule, computed positions (Å). Atoms in the order of the SMILES, hydrogens last

atom x y z
N1 -1.712 -3.539 -0.955
C2 -0.810 -3.182 -0.328
C3 0.329 -2.711 0.463
N4 0.362 -1.266 0.431
C5 1.290 -0.577 1.119
S6 2.441 -1.299 2.072
N7 1.219 0.784 0.994
C8 0.389 1.458 0.085
C9 -0.942 1.739 0.226
C10 -1.480 2.397 -0.912
C11 -0.545 2.604 -1.887
S12 0.988 1.985 -1.450
H13 0.236 -3.067 1.489
H14 1.252 -3.130 0.060
H15 -0.301 -0.771 -0.143
H16 1.969 1.275 1.450
H17 -1.497 1.489 1.118
H18 -2.507 2.714 -0.998
H19 -0.677 3.096 -2.835

Bonds of each atom but hydrogen, with their lengths:
N1: C2 1.155
C2: N1 1.155, C3 1.465
C3: C2 1.465, N4 1.446, H13 1.090, H14 1.091
N4: C3 1.446, C5 1.345, H15 1.007
C5: N4 1.345, S6 1.660, N7 1.369
S6: C5 1.660
N7: C5 1.369, C8 1.403, H16 1.006
C8: N7 1.403, C9 1.368, S12 1.730
C9: C8 1.368, C10 1.420, H17 1.080
C10: C9 1.420, C11 1.367, H18 1.078
C11: C10 1.367, S12 1.710, H19 1.076
S12: C8 1.730, C11 1.710

Double bond: C5=S6
Triple bond: N1#C2
Aromatic bonds: C8:C9, C8:S12, C9:C10, C10:C11, C11:S12

SMILES: N#CCNC(=S)Nc1cccs1